Computed molecules in contact (isolated molecules, best geometry found, against the relaxed molecules far apart, from a machine-learned potential, ±0.4 kJ/mol):

{"pair": "C[N+](=O)[O-] with [H][H]", "binding_energy_kj_per_mol": 4, "closest_contact": "O···H 2.75 Å"}
{"pair": "CCC(C)C with OC=O", "binding_energy_kj_per_mol": 11, "closest_contact": "H···H 2.06 Å"}
{"pair": "C=C(C)/C=C/Cl with Br", "binding_energy_kj_per_mol": 14, "closest_contact": "C···H 2.43 Å"}
{"pair": "CC/C=C/OC with CCO", "binding_energy_kj_per_mol": 18, "closest_contact": "H···H 2.37 Å"}
{"pair": "C=C/C=N/Cl with Clc1ccccc1", "binding_energy_kj_per_mol": 21, "closest_contact": "H···C 2.99 Å"}
{"pair": "CCCC(N)=O with FC(F)F", "binding_energy_kj_per_mol": 23, "closest_contact": "O···H 2.12 Å"}
{"pair": "CC[C@@H](Br)C=O with CC=O", "binding_energy_kj_per_mol": 23, "closest_contact": "H···O 2.40 Å"}
{"pair": "c1ccncc1 with Nc1ccccc1", "binding_energy_kj_per_mol": 27, "closest_contact": "N···H 2.09 Å"}
{"pair": "N#CC[SiH3] with CC#N", "binding_energy_kj_per_mol": 29, "closest_contact": "N···H 2.48 Å"}
{"pair": "CNC with c1cnc[nH]1", "binding_energy_kj_per_mol": 37, "closest_contact": "N···H 1.93 Å"}
{"pair": "NC(=O)NBr with CNC(C)=O", "binding_energy_kj_per_mol": 42, "closest_contact": "H···O 1.94 Å"}
{"pair": "[OH-] with CS(C)=O", "binding_energy_kj_per_mol": 122, "closest_contact": "O···H 1.89 Å"}

9
C[N+](=O)[O-] and [H][H], binding energy 4 kJ/mol
C -0.1778 -1.0886 0.1283
N -0.6694 0.2513 0.5355
O -1.6094 0.7191 -0.0857
O -0.0743 0.8073 1.4450
H 0.6590 -0.9174 -0.5418
H -0.9841 -1.6003 -0.3803
H 0.1530 -1.6043 1.0208
H 1.3062 1.8218 -0.7076
H 1.3968 1.6112 -1.4141

22
CCC(C)C and OC=O, binding energy 11 kJ/mol
C 0.3813 -1.7917 0.0777
C 0.3263 -0.6012 1.0283
C 1.1999 0.5744 0.5939
C 1.3064 1.5998 1.7153
C 0.6719 1.2333 -0.6754
H 0.0660 -1.5318 -0.9342
H 1.4015 -2.1678 0.0005
H -0.2397 -2.6157 0.4330
H -0.7031 -0.2427 1.1434
H 0.6419 -0.9302 2.0211
H 2.2025 0.1836 0.3895
H 1.7270 1.1577 2.6186
H 0.3199 1.9964 1.9636
H 1.9375 2.4386 1.4222
H 1.3211 2.0530 -0.9830
H 0.5955 0.5366 -1.5083
H -0.3232 1.6481 -0.4966
O -2.8125 -0.9345 -0.8461
C -2.7088 -0.5641 -2.1286
O -1.6972 -0.5843 -2.7712
H -1.9326 -1.2172 -0.5578
H -3.6814 -0.2403 -2.5059

15
C=C(C)/C=C/Cl and Br, binding energy 14 kJ/mol
C 0.2339 1.6973 -0.5020
C -0.0486 0.3857 -0.4254
C -1.4525 -0.1077 -0.2398
C 1.0381 -0.5856 -0.5100
C 0.8569 -1.9042 -0.4037
Cl 2.1616 -3.0219 -0.5065
H -0.5468 2.4425 -0.4450
H 1.2503 2.0420 -0.6348
H -2.1492 0.7258 -0.2015
H -1.5456 -0.6747 0.6879
H -1.7431 -0.7653 -1.0594
H 2.0391 -0.2021 -0.6633
H -0.1017 -2.3726 -0.2467
Br -0.1243 1.1103 3.2730
H 0.1319 1.2305 1.8772